Bonds broken and formed (calculated, isolated molecules, 298.15 K, bond dissociation enthalpies in kJ/mol, ±2 kJ/mol):

CC(C)c1c[nH]c2cc(F)ccc12 + hydrogen bromide (Br) -> bromomethane (CBr) + CCc1c[nH]c2cc(F)ccc12
Broken: C-C in CC(C)c1c[nH]c2cc(F)ccc12 317, Br-H in hydrogen bromide (Br) 365
Formed: C-Br in bromomethane (CBr) 294, C-H in CCc1c[nH]c2cc(F)ccc12 364
ΔH = 682 - 658 = 24 kJ/mol